Bond lengths and angles of C(=C/[C@]12CCOCCC[C@@H]1N2)/[C@@H]1CC[C@H]2CCCCO[C@H]21 (computed, gas phase, atoms numbered as in the SMILES, hydrogens last):

{"bond": "C1=C2", "length_angstrom": 1.338}
{"bond": "C2-C3", "length_angstrom": 1.497}
{"bond": "C3-C4", "length_angstrom": 1.510}
{"bond": "C4-C5", "length_angstrom": 1.534}
{"bond": "C5-O6", "length_angstrom": 1.423}
{"bond": "O6-C7", "length_angstrom": 1.420}
{"bond": "C7-C8", "length_angstrom": 1.535}
{"bond": "C8-C9", "length_angstrom": 1.541}
{"bond": "C9-C10", "length_angstrom": 1.502}
{"bond": "C10-N11", "length_angstrom": 1.472}
{"bond": "C1-C12", "length_angstrom": 1.492}
{"bond": "C12-C13", "length_angstrom": 1.530}
{"bond": "C13-C14", "length_angstrom": 1.525}
{"bond": "C14-C15", "length_angstrom": 1.538}
{"bond": "C15-C16", "length_angstrom": 1.523}
{"bond": "C16-C17", "length_angstrom": 1.529}
{"bond": "C17-C18", "length_angstrom": 1.524}
{"bond": "C18-C19", "length_angstrom": 1.516}
{"bond": "C19-O20", "length_angstrom": 1.419}
{"bond": "O20-C21", "length_angstrom": 1.412}
{"bond": "C10-C3", "length_angstrom": 1.476}
{"bond": "C21-C12", "length_angstrom": 1.532}
{"bond": "N11-C3", "length_angstrom": 1.496}
{"bond": "C21-C15", "length_angstrom": 1.559}
{"bond": "C1-H22", "length_angstrom": 1.087}
{"bond": "C2-H23", "length_angstrom": 1.083}
{"bond": "C4-H24", "length_angstrom": 1.091}
{"bond": "C4-H25", "length_angstrom": 1.091}
{"bond": "C5-H26", "length_angstrom": 1.094}
{"bond": "C5-H27", "length_angstrom": 1.091}
{"bond": "C7-H28", "length_angstrom": 1.091}
{"bond": "C7-H29", "length_angstrom": 1.096}
{"bond": "C8-H30", "length_angstrom": 1.093}
{"bond": "C8-H31", "length_angstrom": 1.090}
{"bond": "C9-H32", "length_angstrom": 1.092}
{"bond": "C9-H33", "length_angstrom": 1.091}
{"bond": "C10-H34", "length_angstrom": 1.079}
{"bond": "N11-H35", "length_angstrom": 1.017}
{"bond": "C12-H36", "length_angstrom": 1.093}
{"bond": "C13-H37", "length_angstrom": 1.089}
{"bond": "C13-H38", "length_angstrom": 1.094}
{"bond": "C14-H39", "length_angstrom": 1.089}
{"bond": "C14-H40", "length_angstrom": 1.093}
{"bond": "C15-H41", "length_angstrom": 1.094}
{"bond": "C16-H42", "length_angstrom": 1.093}
{"bond": "C16-H43", "length_angstrom": 1.093}
{"bond": "C17-H44", "length_angstrom": 1.095}
{"bond": "C17-H45", "length_angstrom": 1.091}
{"bond": "C18-H46", "length_angstrom": 1.093}
{"bond": "C18-H47", "length_angstrom": 1.093}
{"bond": "C19-H48", "length_angstrom": 1.091}
{"bond": "C19-H49", "length_angstrom": 1.097}
{"bond": "C21-H50", "length_angstrom": 1.098}

{"angle": "C2-C1-C12", "value_degrees": 125.6}
{"angle": "C1-C2-C3", "value_degrees": 122.5}
{"angle": "C2-C3-C4", "value_degrees": 115.6}
{"angle": "C2-C3-C10", "value_degrees": 120.9}
{"angle": "C2-C3-N11", "value_degrees": 114.1}
{"angle": "C4-C3-C10", "value_degrees": 113.6}
{"angle": "C4-C3-N11", "value_degrees": 121.8}
{"angle": "C10-C3-N11", "value_degrees": 59.4}
{"angle": "C3-C4-C5", "value_degrees": 107.3}
{"angle": "C4-C5-O6", "value_degrees": 110.8}
{"angle": "C5-O6-C7", "value_degrees": 119.1}
{"angle": "O6-C7-C8", "value_degrees": 118.6}
{"angle": "C7-C8-C9", "value_degrees": 117.7}
{"angle": "C8-C9-C10", "value_degrees": 107.2}